Vibrations, calculated (isolated molecules, harmonic):

**NN1C[C@@H](c2ccccc2)CC1=O, C10H12N2O**

Frequencies (harmonic, cm-1): 40, 60, 90, 163, 177, 219, 252, 268, 295, 336, 411, 474, 527, 551, 607, 624, 637, 673, 712, 773, 785, 847, 859, 920, 930, 948, 989, 1006, 1014, 1019, 1051, 1065, 1071, 1106, 1124, 1173, 1180, 1202, 1216, 1240, 1264, 1274, 1310, 1326, 1344, 1354, 1363, 1399, 1446, 1473, 1491, 1533, 1539, 1634, 1656, 1696, 1767, 3028, 3058, 3066, 3110, 3135, 3170, 3172, 3188, 3197, 3210, 3447, 3530
Zero-point energy: 549 kJ/mol
Entropy at 298.15 K (vibrations below 60 cm^-1 counted as 60): 439.5 J/(mol K)
Rotational constants (GHz): 2.250, 0.394, 0.389

**O=C(O)[C@@H]1CC(=O)N(Br)C1, C5H6BrNO3**

Frequencies (harmonic, cm-1): 27, 72, 110, 144, 178, 213, 270, 338, 374, 527, 570, 597, 620, 650, 723, 755, 866, 932, 949, 1002, 1068, 1117, 1162, 1176, 1193, 1234, 1244, 1280, 1312, 1333, 1391, 1426, 1477, 1534, 1804, 1825, 3021, 3078, 3088, 3132, 3149, 3768
Zero-point energy: 303 kJ/mol
Entropy at 298.15 K (vibrations below 60 cm^-1 counted as 60): 416.9 J/(mol K)
Rotational constants (GHz): 2.031, 0.484, 0.409

**O=C(O)[C@@H]1CC(=O)N(CO)C1, C6H9NO4**

Frequencies (harmonic, cm-1): 38, 51, 57, 98, 138, 258, 298, 316, 382, 467, 484, 516, 576, 590, 610, 674, 722, 766, 790, 849, 928, 967, 992, 1056, 1062, 1093, 1102, 1170, 1191, 1211, 1237, 1259, 1294, 1317, 1332, 1362, 1412, 1414, 1431, 1465, 1478, 1505, 1530, 1765, 1818, 3036, 3078, 3078, 3097, 3125, 3148, 3149, 3771, 3805
Zero-point energy: 421 kJ/mol
Entropy at 298.15 K (vibrations below 60 cm^-1 counted as 60): 427.3 J/(mol K)
Rotational constants (GHz): 2.232, 0.722, 0.626

**O=C(O)[C@@H]1CC(=O)N(c2ccccc2)C1, C11H11NO3**

Frequencies (harmonic, cm-1): 23, 37, 66, 98, 106, 172, 211, 262, 284, 307, 363, 414, 443, 502, 526, 574, 602, 621, 625, 658, 677, 704, 754, 765, 772, 844, 882, 918, 940, 954, 985, 1004, 1015, 1017, 1055, 1076, 1107, 1124, 1151, 1175, 1183, 1187, 1209, 1250, 1262, 1281, 1303, 1329, 1332, 1345, 1371, 1429, 1439, 1479, 1495, 1539, 1540, 1633, 1652, 1775, 1817, 3047, 3058, 3082, 3108, 3152, 3185, 3193, 3207, 3214, 3254, 3769
Zero-point energy: 544 kJ/mol
Entropy at 298.15 K (vibrations below 60 cm^-1 counted as 60): 470.6 J/(mol K)
Rotational constants (GHz): 1.463, 0.324, 0.273

**O=C(O)N1C[C@@H](C(F)(F)F)CC1=O, C6H6F3NO3**

Frequencies (harmonic, cm-1): 50, 60, 101, 128, 151, 207, 242, 268, 308, 372, 438, 488, 502, 561, 573, 629, 640, 687, 709, 782, 800, 837, 856, 929, 971, 1047, 1068, 1131, 1167, 1185, 1207, 1225, 1253, 1286, 1302, 1306, 1323, 1348, 1433, 1441, 1477, 1497, 1538, 1762, 1859, 3072, 3076, 3096, 3154, 3156, 3382
Zero-point energy: 347 kJ/mol
Entropy at 298.15 K (vibrations below 60 cm^-1 counted as 60): 440.3 J/(mol K)
Rotational constants (GHz): 1.666, 0.467, 0.393

**O=C(O)N1C[C@@H](CO)CC1=O, C6H9NO4**

Frequencies (harmonic, cm-1): 60, 87, 127, 144, 198, 212, 247, 272, 327, 403, 468, 520, 594, 620, 633, 699, 786, 807, 852, 869, 906, 970, 989, 1054, 1078, 1132, 1163, 1179, 1188, 1222, 1259, 1273, 1294, 1297, 1314, 1369, 1403, 1432, 1457, 1474, 1507, 1528, 1539, 1753, 1852, 3010, 3052, 3058, 3069, 3078, 3140, 3142, 3351, 3864
Zero-point energy: 421 kJ/mol
Entropy at 298.15 K (vibrations below 60 cm^-1 counted as 60): 417.1 J/(mol K)
Rotational constants (GHz): 2.078, 0.743, 0.596